Electron affinities of radicals (computed, gas phase, 298.15 K, machine-learned potential, ±2 kJ/mol):

radical,anion,electron affinity (kJ/mol)
[CH2]C(=O)NCC=CN(C)C,[CH2-]C(=O)NCC=CN(C)C,146
[CH2]C(=O)Nc1nccc(N)n1,[CH2-]C(=O)Nc1nccc(N)n1,181
O=C[CH]CC(=O)F,O=C[CH-]CC(=O)F,219
[CH2]S(=O)(=O)CSCSC,[CH2-]S(=O)(=O)CSCSC,239
CSCS[CH]S(C)(=O)=O,CSCS[CH-]S(C)(=O)=O,239
O=CC[CH]C(=O)F,O=CC[CH-]C(=O)F,245
CC(=O)[N]CC=CN(C)C,CC(=O)[N-]CC=CN(C)C,248
CC(=O)[N]c1nccc(N)n1,CC(=O)[N-]c1nccc(N)n1,283
CC(=O)Nc1nccc([NH])n1,CC(=O)Nc1nccc([NH-])n1,293
COC(=O)c1cnc([O])cn1,COC(=O)c1cnc([O-])cn1,341
O=C([N]CCl)NCBr,O=C([N-]CCl)NCBr,349